Bond dissociation enthalpy by substituent, calculated (gas phase, 298.15 K, machine-learned potential, ±0.5 kcal/mol)

substituent	molecule	product	bond dissociation enthalpy (kcal/mol)
carbamoyl	NC(=O)CCCc1ccc(N)cc1	[CH2]C(N)=O + [CH2]Cc1ccc(N)cc1	87.9
formyl	Nc1ccc(CCCC=O)cc1	[CH2]Cc1ccc(N)cc1 + [CH2]C=O	83.8
amino	NCCCc1ccc(N)cc1	[CH2]N + [CH2]Cc1ccc(N)cc1	82.8
methylsulfinyl	CS(=O)CCCc1ccc(N)cc1	[CH2]S(C)=O + [CH2]Cc1ccc(N)cc1	91.2
trifluoromethyl	Nc1ccc(CCCC(F)(F)F)cc1	[CH2]Cc1ccc(N)cc1 + [CH2]C(F)(F)F	94.0

substituent	molecule	product	bond dissociation enthalpy (kcal/mol)
phenyl	O=C(C[SiH3])Cc1ccccc1	O=C([CH]c1ccccc1)C[SiH3] + [H]	84.4
4-fluorophenyl	O=C(C[SiH3])Cc1ccc(F)cc1	O=C([CH]c1ccc(F)cc1)C[SiH3] + [H]	83.9
acetamido	CC(=O)NCC(=O)C[SiH3]	CC(=O)N[CH]C(=O)C[SiH3] + [H]	81.6
oxiranyl	O=C(C[SiH3])CC1CO1	O=C([CH]C1CO1)C[SiH3] + [H]	91.1
4-methylphenyl	Cc1ccc(CC(=O)C[SiH3])cc1	Cc1ccc([CH]C(=O)C[SiH3])cc1 + [H]	83.9

substituent	molecule	product	bond dissociation enthalpy (kcal/mol)
propynyl	CC#CCC(O)O	CC#CC[CH]O + [OH]	99.9
methylsulfonyl	CS(=O)(=O)CC(O)O	CS(=O)(=O)C[CH]O + [OH]	97.6
2-thienyl	OC(O)Cc1cccs1	[OH] + O[CH]Cc1cccs1	100.0
2-furyl	OC(O)Cc1ccco1	[OH] + O[CH]Cc1ccco1	99.8
ethyl	CCCC(O)O	CCC[CH]O + [OH]	100.3